## Calculated deprotonation enthalpies (gas phase, 298.15 K, from a machine-learned potential, ±0.6 kcal/mol)

### COc1ccc(C[SiH2]CC#N)cc1

| ion formed | atom | deprotonation enthalpy (kcal/mol) |
| --- | --- | --- |
| COc1ccc(C[SiH2][CH-]C#N)cc1 | C | 353.2 |

### COc1ccc([SiH2]CC=O)cc1

| ion formed | atom | deprotonation enthalpy (kcal/mol) |
| --- | --- | --- |
| COc1ccc([SiH2][CH-]C=O)cc1 | C | 348.5 |

### COc1ccc([SiH2]C[N+](=O)[O-])cc1

| ion formed | atom | deprotonation enthalpy (kcal/mol) |
| --- | --- | --- |
| COc1ccc([SiH2][CH-][N+](=O)[O-])cc1 | C | 340.3 |

### CP(C)C[SiH2]CO

| ion formed | atom | deprotonation enthalpy (kcal/mol) |
| --- | --- | --- |
| CP(C)C[SiH2]C[O-] | O | 365.8 |